Calculated enthalpies of homolysis of C#CC1CC(=O)N(NC(C)=O)C1 (isolated molecules, 298.15 K, ±2 kJ/mol):

bond: radicals formed; enthalpy of homolysis (kJ/mol)
C-C: [C]#C + CC(=O)NN1C[CH]CC1=O; 512.8
N-N: C#CC1C[N]C(=O)C1 + CC([NH])=O; 343.2
C-N: C#CC1CC(=O)N([NH])C1 + acetyl radical, C[C]=O; 314.9
C-C: C#CC1CC(=O)N(N[C]=O)C1 + methyl radical, [CH3]; 378.0
C-H: [C]#CC1CC(=O)N(NC(C)=O)C1 + hydrogen atom, [H]; 558.9
C-H: C#C[C]1CC(=O)N(NC(C)=O)C1 + hydrogen atom, [H]; 363.4
C-H: C#CC1[CH]C(=O)N(NC(C)=O)C1 + hydrogen atom, [H]; 405.3
N-H: C#CC1CC(=O)N([N]C(C)=O)C1 + hydrogen atom, [H]; 382.6
C-H: C#CC1CC(=O)N(NC([CH2])=O)C1 + hydrogen atom, [H]; 413.0
C-H: C#CC1[CH]N(NC(C)=O)C(=O)C1 + hydrogen atom, [H]; 403.0